Reaction enthalpies from bond strengths, computed (gas phase, 298.15 K, bond dissociation enthalpies in kcal/mol, ±0.5 kcal/mol)

C=CC=C(C=O)CCO + F → OCF + C=CC=C(C)C=O; broken C-C in C=CC=C(C=O)CCO 71.5, F-H in F 136.3; formed C-F in OCF 116.6, C-H in C=CC=C(C)C=O 85.7; ΔH 207.8 - 202.3 = 5.5 kcal/mol

CCOc1ccon1 + [H][H] → CCO + c1cnoc1; broken O-C in CCOc1ccon1 108.5, H-H in [H][H] 104.1; formed O-H in CCO 104.8, C-H in c1cnoc1 117.2; ΔH 212.6 - 222.0 = -9.4 kcal/mol

CC#CC(=O)C=CCO + O → CC#CO + O=CC=CCO; broken C-C in CC#CC(=O)C=CCO 116.4, O-H in O 118.6; formed C-O in CC#CO 120.5, C-H in O=CC=CCO 90.4; ΔH 235.0 - 210.9 = 24.1 kcal/mol

CSCC(=O)CBr + N → NC(=O)CBr + CSC; broken C-C in CSCC(=O)CBr 76.4, N-H in N 107.2; formed C-N in NC(=O)CBr 99.3, C-H in CSC 93.5; ΔH 183.6 - 192.8 = -9.2 kcal/mol

CSCC=CCC(N)=O + OO → NC(=O)CO + CSCC=CO; broken C-C in CSCC=CCC(N)=O 98.2, O-O in OO 50.1; formed C-O in NC(=O)CO 92.2, C-O in CSCC=CO 111.1; ΔH 148.3 - 203.3 = -55.0 kcal/mol

CS(=O)(=O)C=C=O + CCl → CC(=C=O)S(C)(=O)=O + Cl; broken C-H in CS(=O)(=O)C=C=O 105.9, C-Cl in CCl 83.6; formed C-C in CC(=C=O)S(C)(=O)=O 95.6, H-Cl in Cl 103.0; ΔH 189.5 - 198.6 = -9.1 kcal/mol